## Geometry (computed, gas phase, Å, at the energy minimum)

### CC[C@@H](Br)CS(C)(=O)=O, C5H11BrO2S

Rotational constants (GHz): 1.760, 0.509, 0.449

20
CC[C@@H](Br)CS(C)(=O)=O C5H11BrO2S
O -1.1978 0.8824 -1.3334
H -1.6712 -1.1480 0.2978
Br 1.7378 -1.7263 1.9307
H -0.2805 -0.3254 2.0962
C 0.3586 2.8795 -0.7673
H -0.1092 -1.5698 -1.5480
O -1.3085 1.8559 0.9485
C 0.1918 -0.7481 1.2146
H 0.7387 -2.8089 -0.6027
C 0.7555 0.3737 0.3574
H 1.2703 -0.0043 -0.5244
C -0.2215 -2.3219 -0.7688
S -0.5416 1.4698 -0.2010
C -0.7576 -1.7068 0.5146
H -1.0215 -2.4861 1.2289
H -0.9176 -3.0713 -1.1400
H 0.8974 3.3226 0.0650
H -0.3922 3.5701 -1.1450
H 1.4399 0.9840 0.9448
H 1.0290 2.5790 -1.5679

### CO/C(CC1CCC1)=N/CC(=O)O, C9H15NO3

Rotational constants (GHz): 1.144, 0.420, 0.335

28
CO/C(CC1CCC1)=N/CC(=O)O C9H15NO3
H -1.7872 -1.7589 3.0197
C 1.1619 -0.0341 0.3259
C -1.5526 -1.8836 1.9688
H 0.0649 1.3418 -0.9251
C 1.6486 2.5267 -0.0299
H 2.4661 2.3455 0.6689
H -1.7523 -2.9359 -1.1753
H -0.0245 3.9318 -0.1557
C 0.6393 1.3590 0.0040
H -0.0075 -0.6497 -2.2088
N -0.5040 -1.7201 -0.4369
H 1.8405 -0.3692 -0.4587
H 1.0477 -2.0125 -1.8537
H -1.3022 -2.9198 1.7528
C 0.5602 3.4192 0.6062
H 0.1912 1.8424 2.0821
O -1.7988 -3.2029 -2.1130
O -0.5776 -2.6319 -3.8890
H 1.7136 -0.0031 1.2653
C 0.0174 -1.6567 -1.7892
H -1.2326 2.0950 1.0565
C -0.8076 -2.5406 -2.7154
H -2.3950 -1.5823 1.3499
O -0.4285 -1.0382 1.7286
C -0.1461 2.1327 1.0870
H 0.8714 4.1383 1.3593
C 0.0340 -1.0103 0.4696
H 2.0598 2.8173 -0.9939

### CO/C(CC1CCC1)=N\CC(=O)O, C9H15NO3

Rotational constants (GHz): 0.931, 0.494, 0.336

28
CO/C(CC1CCC1)=N\CC(=O)O C9H15NO3
H -1.9837 2.7291 -1.9401
C -1.2766 0.7649 -2.5953
H -1.7452 0.4381 -0.4929
C -0.1847 1.8297 -1.0801
H -0.6053 2.8821 -3.0437
O 1.2258 -1.9936 0.8364
H -0.2568 2.3952 -0.1552
O 0.3033 0.7664 4.8642
H 0.8405 -0.7702 -1.5568
C -0.0379 -0.7958 -0.9054
H 0.7347 -3.4205 -0.6009
H -0.5234 0.4022 -3.2966
H 2.1910 -2.4557 -0.9520
C 1.6045 -2.9304 -0.1678
H 0.2405 -1.3217 3.1691
H -2.2600 0.4439 -2.9316
H 2.2154 -3.6669 0.3420
H -0.7945 1.3595 2.1660
C 0.5580 -0.3577 2.7688
H 0.8656 1.7518 -1.3670
H -0.6049 -1.6858 -1.1946
H 1.6479 -0.3398 2.8179
C 0.0340 0.7277 3.6956
C 0.4187 -0.9550 0.5147
N 0.0704 -0.1387 1.4200
C -1.0606 2.2608 -2.2769
C -0.8675 0.4460 -1.1392
O -0.7491 1.6347 3.1012